**Calculated proton affinity by substituent (gas phase, 298.15 K, ±2 kJ/mol)**

substituent: molecule | product | proton affinity (kJ/mol)
H: CP[N+](=O)[O-] | C[PH2+][N+](=O)[O-] | 758
chloromethyl: O=[N+]([O-])PCCCl | O=[N+]([O-])[PH2+]CCCl | 761
2-thienyl: O=[N+]([O-])PCc1cccs1 | O=[N+]([O-])[PH2+]Cc1cccs1 | 778
isopropyl: CC(C)CP[N+](=O)[O-] | CC(C)C[PH2+][N+](=O)[O-] | 783
benzyl: O=[N+]([O-])PCCc1ccccc1 | O=[N+]([O-])[PH2+]CCc1ccccc1 | 799